**Calculated bond lengths and angles (isolated molecules, atoms numbered as in the SMILES, hydrogens last)**

Cc1cc(C(F)F)ccc1[C@@H](C)c1cccnn1:

| bond | length (Å) |
| --- | --- |
| C1-C2 | 1.503 |
| C2:C3 | 1.391 |
| C3:C4 | 1.392 |
| C4-C5 | 1.500 |
| C5-F6 | 1.360 |
| C5-F7 | 1.358 |
| C4:C8 | 1.386 |
| C8:C9 | 1.392 |
| C9:C10 | 1.393 |
| C10-C11 | 1.515 |
| C11-C12 | 1.529 |
| C11-C13 | 1.513 |
| C13:C14 | 1.399 |
| C14:C15 | 1.374 |
| C15:C16 | 1.395 |
| C16:N17 | 1.328 |
| N17:N18 | 1.335 |
| C10:C2 | 1.408 |
| N18:C13 | 1.333 |

| angle | value (degrees) |
| --- | --- |
| C1-C2-C3 | 119.5 |
| C1-C2-C10 | 121.4 |
| C3-C2-C10 | 119.1 |
| C2-C3-C4 | 121.4 |
| C3-C4-C5 | 119.6 |
| C3-C4-C8 | 119.6 |
| C5-C4-C8 | 120.7 |
| C4-C5-F6 | 110.6 |
| C4-C5-F7 | 110.8 |
| F6-C5-F7 | 107.3 |
| C4-C8-C9 | 119.4 |
| C8-C9-C10 | 121.5 |
| C9-C10-C11 | 121.6 |
| C9-C10-C2 | 119.0 |

C/N=C(/CC(C)=O)CC(=O)O:

| bond | length (Å) |
| --- | --- |
| C1-N2 | 1.454 |
| N2=C3 | 1.271 |
| C3-C4 | 1.505 |
| C4-C5 | 1.511 |
| C5-C6 | 1.500 |
| C5=O7 | 1.217 |
| C3-C8 | 1.519 |
| C8-C9 | 1.525 |
| C9=O10 | 1.200 |
| C9-O11 | 1.335 |

| angle | value (degrees) |
| --- | --- |
| C1-N2-C3 | 119.3 |
| N2-C3-C4 | 116.8 |
| N2-C3-C8 | 125.9 |
| C4-C3-C8 | 117.3 |
| C3-C4-C5 | 114.0 |
| C4-C5-C6 | 116.6 |
| C4-C5-O7 | 122.2 |
| C6-C5-O7 | 121.2 |
| C3-C8-C9 | 115.1 |
| C8-C9-O10 | 122.7 |
| C8-C9-O11 | 115.7 |
| O10-C9-O11 | 121.6 |

COC(=O)c1nc(O[C@@H]2CSS[C@]2(N)NC(C)=O)n(C#N)n1:

| bond | length (Å) |
| --- | --- |
| C1-O2 | 1.435 |
| O2-C3 | 1.329 |
| C3=O4 | 1.201 |
| C3-C5 | 1.490 |
| C5:N6 | 1.374 |
| N6:C7 | 1.299 |
| C7-O8 | 1.314 |
| O8-C9 | 1.450 |
| C9-C10 | 1.535 |
| C10-S11 | 1.818 |
| S11-S12 | 2.047 |
| S12-C13 | 1.882 |
| C13-N14 | 1.430 |
| C13-N15 | 1.434 |
| N15-C16 | 1.370 |
| C16-C17 | 1.506 |
| C16=O18 | 1.217 |
| C7:N19 | 1.370 |
| N19-C20 | 1.345 |
| C20#N21 | 1.158 |
| N19:N22 | 1.375 |
| N22:C5 | 1.313 |
| C13-C9 | 1.549 |

| angle | value (degrees) |
| --- | --- |
| C1-O2-C3 | 114.1 |
| O2-C3-O4 | 125.8 |
| O2-C3-C5 | 111.4 |
| O4-C3-C5 | 122.8 |
| C3-C5-N6 | 120.9 |
| C3-C5-N22 | 122.7 |
| N6-C5-N22 | 116.3 |
| C5-N6-C7 | 102.3 |
| N6-C7-O8 | 130.2 |
| N6-C7-N19 | 110.8 |
| O8-C7-N19 | 119.0 |
| C7-O8-C9 | 115.0 |
| O8-C9-C10 | 109.7 |
| O8-C9-C13 | 106.6 |

c1ccc(-c2ccc(C3CC3)cc2)cc1:

| bond | length (Å) |
| --- | --- |
| C1:C2 | 1.391 |
| C2:C3 | 1.390 |
| C3:C4 | 1.398 |
| C4-C5 | 1.478 |
| C5:C6 | 1.398 |
| C6:C7 | 1.388 |
| C7:C8 | 1.397 |
| C8-C9 | 1.482 |
| C9-C10 | 1.508 |
| C10-C11 | 1.497 |
| C8:C12 | 1.395 |
| C12:C13 | 1.389 |
| C4:C14 | 1.398 |
| C14:C15 | 1.389 |
| C15:C1 | 1.391 |
| C13:C5 | 1.396 |
| C11-C9 | 1.509 |

| angle | value (degrees) |
| --- | --- |
| C2-C1-C15 | 119.5 |
| C1-C2-C3 | 120.2 |
| C2-C3-C4 | 120.8 |
| C3-C4-C5 | 121.0 |
| C3-C4-C14 | 118.4 |
| C5-C4-C14 | 120.6 |
| C4-C5-C6 | 121.2 |
| C4-C5-C13 | 120.9 |
| C6-C5-C13 | 117.9 |
| C5-C6-C7 | 121.1 |
| C6-C7-C8 | 121.0 |
| C7-C8-C9 | 122.3 |
| C7-C8-C12 | 117.9 |
| C9-C8-C12 | 119.8 |

Clc1ccc(-c2ccco2)s1:

| bond | length (Å) |
| --- | --- |
| Cl1-C2 | 1.709 |
| C2:C3 | 1.362 |
| C3:C4 | 1.421 |
| C4:C5 | 1.370 |
| C5-C6 | 1.443 |
| C6:C7 | 1.362 |
| C7:C8 | 1.429 |
| C8:C9 | 1.355 |
| C9:O10 | 1.361 |
| C5:S11 | 1.726 |
| S11:C2 | 1.720 |
| O10:C6 | 1.362 |

| angle | value (degrees) |
| --- | --- |
| Cl1-C2-C3 | 127.3 |
| Cl1-C2-S11 | 120.0 |
| C3-C2-S11 | 112.7 |
| C2-C3-C4 | 111.7 |
| C3-C4-C5 | 113.1 |
| C4-C5-C6 | 128.0 |
| C4-C5-S11 | 111.4 |
| C6-C5-S11 | 120.6 |
| C5-C6-C7 | 133.4 |
| C5-C6-O10 | 116.4 |
| C7-C6-O10 | 110.2 |
| C6-C7-C8 | 106.2 |
| C7-C8-C9 | 106.1 |
| C8-C9-O10 | 110.7 |

NS(=O)(=O)c1c(F)cccc1C(=O)Oc1cccnc1:

| bond | length (Å) |
| --- | --- |
| N1-S2 | 1.622 |
| S2=O3 | 1.426 |
| S2=O4 | 1.418 |
| S2-C5 | 1.786 |
| C5:C6 | 1.391 |
| C6-F7 | 1.329 |
| C6:C8 | 1.388 |
| C8:C9 | 1.384 |
| C9:C10 | 1.392 |
| C10:C11 | 1.387 |
| C11-C12 | 1.494 |
| C12=O13 | 1.203 |
| C12-O14 | 1.343 |
| O14-C15 | 1.397 |
| C15:C16 | 1.384 |
| C16:C17 | 1.387 |
| C17:C18 | 1.392 |
| C18:N19 | 1.334 |
| N19:C20 | 1.334 |
| C11:C5 | 1.404 |
| C20:C15 | 1.383 |

| angle | value (degrees) |
| --- | --- |
| N1-S2-O3 | 106.9 |
| N1-S2-O4 | 107.3 |
| N1-S2-C5 | 106.6 |
| O3-S2-O4 | 121.7 |
| O3-S2-C5 | 104.7 |
| O4-S2-C5 | 108.7 |
| S2-C5-C6 | 122.8 |
| S2-C5-C11 | 119.4 |
| C6-C5-C11 | 117.6 |
| C5-C6-F7 | 120.9 |
| C5-C6-C8 | 121.9 |
| F7-C6-C8 | 117.2 |
| C6-C8-C9 | 119.4 |
| C8-C9-C10 | 120.1 |